# Electron affinities of radicals (computed, isolated molecules, 298.15 K, ±0.6 kcal/mol)

radical: anion; electron affinity (kcal/mol)
- [CH2]C(=O)ONC[SiH3]: [CH2-]C(=O)ONC[SiH3]; 49.5
- CC(=O)O[N]C[SiH3]: CC(=O)O[N-]C[SiH3]; 34.0
- [CH2]C(=O)ONCc1ccc(C#N)cc1: [CH2-]C(=O)ONCc1ccc(C#N)cc1; 55.4
- CC(=O)O[N]Cc1ccc(C#N)cc1: CC(=O)O[N-]Cc1ccc(C#N)cc1; 43.8
- [CH2]C(=O)ONCc1ccc(Cl)cc1: [CH2-]C(=O)ONCc1ccc(Cl)cc1; 51.9
- CC(=O)O[N]Cc1ccc(Cl)cc1: CC(=O)O[N-]Cc1ccc(Cl)cc1; 38.3
- [CH2]C(=O)ONCc1ccc(N)cc1: [CH2-]C(=O)ONCc1ccc(N)cc1; 47.9
- CC(=O)O[N]Cc1ccc(N)cc1: CC(=O)O[N-]Cc1ccc(N)cc1; 32.0
- CC(=O)ONCc1ccc([NH])cc1: CC(=O)ONCc1ccc([NH-])cc1; 43.4
- [CH2]C(=O)ONCc1ccc([N+](=O)[O-])cc1: [CH2-]C(=O)ONCc1ccc([N+](=O)[O-])cc1; 56.2
- CC(=O)O[N]Cc1ccc([N+](=O)[O-])cc1: CC(=O)O[N-]Cc1ccc([N+](=O)[O-])cc1; 45.3
- [CH2]C(=O)ONCc1ccco1: [CH2-]C(=O)ONCc1ccco1; 47.9
- CC(=O)O[N]Cc1ccco1: CC(=O)O[N-]Cc1ccco1; 36.1
- [CH2]C(=O)ONCc1cccs1: [CH2-]C(=O)ONCc1cccs1; 49.4
- CC(=O)O[N]Cc1cccs1: CC(=O)O[N-]Cc1cccs1; 36.9
- [CH2]C(=O)ONCc1ccncc1: [CH2-]C(=O)ONCc1ccncc1; 53.0
- CC(=O)O[N]Cc1ccncc1: CC(=O)O[N-]Cc1ccncc1; 40.1